Computed deprotonation enthalpies (gas phase, 298.15 K, ±0.5 kcal/mol)

C=CC(CO)OC(C)=N

ion formed: atom | deprotonation enthalpy (kcal/mol)
- C=CC(C[O-])OC(C)=N: O | 365.2

C=CC(OC(C)=N)C(=O)O

- C=CC(OC(C)=N)C(=O)[O-]: O | 335.8
- C=C[C-](OC(C)=N)C(=O)O: C | 350.4